Calculated positions (Å) and forces (kJ/mol/Å, ±0.9), distorted molecules. Atoms in the order of the SMILES, hydrogens last

CN(C)/C=C\[C@@H](O)c1ccco1

Energy above the relaxed shape: 413.2 kJ/mol

atom x y z Fx Fy Fz
C1 2.106 -0.983 0.350 156.5 56.8 -600.9
N2 1.570 0.117 1.046 -17.5 -71.2 289.8
C3 2.504 0.395 2.151 -172.0 857.6 -477.3
C4 0.294 -0.313 1.711 964.7 -251.2 165.1
C5 -0.775 0.081 1.343 -1112.7 446.4 -452.1
C6 -1.118 1.182 -0.004 -81.7 93.1 1005.5
O7 -0.055 1.900 -0.143 213.4 412.3 -212.5
C8 -1.576 0.508 -1.035 -453.2 -440.2 -697.9
C9 -2.802 0.574 -1.746 307.4 -97.9 90.8
C10 -2.593 -0.436 -2.756 -463.8 125.2 -237.1
C11 -1.461 -1.092 -2.650 169.4 162.6 221.6
O12 -0.788 -0.497 -1.562 -9.7 -12.8 -24.7
H13 1.456 -1.249 -0.523 16.9 33.4 71.4
H14 2.341 -1.894 0.755 14.0 -203.9 228.3
H15 3.133 -0.771 -0.236 -193.5 33.4 139.9
H16 2.771 -0.229 2.785 187.6 -657.6 504.2
H17 3.397 0.918 1.795 19.4 -63.3 -64.2
H18 2.144 1.253 2.743 -64.7 -34.1 -4.9
H19 0.386 -1.022 2.507 37.6 -32.4 55.5
H20 -1.692 -0.227 1.873 44.4 8.8 -44.0
H21 -1.912 1.867 0.463 40.3 -114.0 -75.1
H22 0.673 1.468 0.220 236.5 -122.3 76.0
H23 -3.657 1.221 -1.550 45.3 -28.1 -23.5
H24 -3.346 -0.494 -3.592 100.3 -48.2 95.9
H25 -0.882 -1.763 -3.225 15.4 -52.4 -29.7

CC(C)(C)[SiH2]C[N+](=O)[O-]

Energy above the relaxed shape: 113.8 kJ/mol

atom x y z Fx Fy Fz
C1 -0.750 0.256 -1.629 -49.2 13.6 220.0
C2 0.181 -0.467 -0.709 -18.1 -356.1 265.2
C3 0.395 -1.988 -1.187 -216.5 98.1 67.4
C4 1.532 0.147 -0.632 200.5 -104.4 12.2
Si5 -0.569 -0.747 1.122 -44.8 333.4 -348.9
C6 -1.085 1.036 1.708 -343.7 -0.5 44.1
N7 -0.053 2.051 1.702 82.4 -0.5 -49.9
O8 -0.037 2.875 0.771 4.7 -63.1 109.0
O9 0.800 1.925 2.577 4.8 58.4 -28.9
H10 -0.791 1.305 -1.271 -52.5 -50.4 -53.2
H11 -1.697 -0.293 -1.674 -2.1 61.6 -10.5
H12 -0.245 0.189 -2.523 60.7 29.0 -250.1
H13 0.838 -1.877 -2.137 77.4 -44.2 -118.7
H14 0.944 -2.640 -0.523 59.2 27.0 16.8
H15 -0.584 -2.512 -1.307 47.6 50.3 -12.2
H16 2.251 -0.346 0.074 -82.1 3.0 -38.2
H17 1.491 1.133 -0.296 -5.8 178.5 29.6
H18 2.090 0.122 -1.586 -48.1 10.2 3.8
H19 -1.782 -1.485 1.024 -83.8 -58.7 9.5
H20 0.318 -1.198 2.040 179.1 -113.8 178.4
H21 -1.975 1.509 1.115 157.1 -113.7 81.7
H22 -1.475 0.900 2.777 73.4 42.3 -127.2